## Enthalpies of isomers (calculated, gas phase, 298.15 K)

### C11H14O2 (±2 kJ/mol)

| isomer | ΔH relative to the lowest isomer listed (kJ/mol) |
| --- | --- |
| CCCOC(=O)c1cccc(C)c1 | 0 |
| OCCC1=CCC[C@@H]1c1ccco1 | 160 |

### C9H8N8O (±1.2 kJ/mol)

| isomer | ΔH relative to the lowest isomer listed (kJ/mol) |
| --- | --- |
| CC(=O)Nc1nnncc1/N=C/c1cncnn1 | 0 |
| CC(=O)Nc1nnncc1/N=C\c1cncnn1 | 13 |

### C15H17FO4 (±1.3 kJ/mol)

| isomer | ΔH relative to the lowest isomer listed (kJ/mol) |
| --- | --- |
| C#C[C@@H]1c2c(cc(OC)c(OCC)c2F)[C@@]1(O)CCO | 0 |
| C#C[C@@H]1c2c(cc(OC)c(OCC)c2F)[C@]1(O)CCO | 4 |

### C5H7NO4 (±0.8 kJ/mol)

| isomer | ΔH relative to the lowest isomer listed (kJ/mol) |
| --- | --- |
| C=C[C@@H](O)O/C=C/[N+](=O)[O-] | 0 |
| C=C[C@@H](O)O/C=C\[N+](=O)[O-] | 11 |

### C14H17N3O4S (±1.3 kJ/mol)

| isomer | ΔH relative to the lowest isomer listed (kJ/mol) |
| --- | --- |
| CC(=O)[C@@H]1CCN[C@H](NC(=O)c2cccnc2)[C@@]1(S)C(=O)O | 0 |
| CC(=O)[C@@H]1CCN[C@H](NC(=O)c2cccnc2)[C@]1(S)C(=O)O | 6 |
| CC(=O)[C@@H]1CCN[C@@H](NC(=O)c2cccnc2)[C@]1(S)C(=O)O | 15 |
| CC(=O)[C@@H]1CCN[C@@H](NC(=O)c2cccnc2)[C@@]1(S)C(=O)O | 27 |

### C5H9FO2S (±0.8 kJ/mol)

| isomer | ΔH relative to the lowest isomer listed (kJ/mol) |
| --- | --- |
| CS(=O)(=O)[C@@H]1CC[C@H]1F | 0 |
| CS(=O)(=O)[C@@H]1CC[C@@H]1F | 9 |